**Computed tautomers (isolated molecules, 298.15 K, machine-learned potential, ±2 kJ/mol)**

tautomer A: tautomer B, ΔH (A to B) (kJ/mol), ΔG (A to B) (kJ/mol)
C=CC1CC(CC)CCC1=O: C=CC1CC(CC)CC=C1O, 38, 39
C=CC1CC(CC)CCC1=O: CC=C1CC(CC)CCC1=O, -15, -16
C=CC1CC(CC)CCC1=O: C=CC1=C(O)CCC(CC)C1, 18, 20
C=CC1CC(CC)CCC1=O: CC=C1CC(CC)CC=C1O, 15, 15
C=CC1CC(CN)CCC1=O: C=CC1=C(O)CCC(CN)C1, 19, 20
C=CC1CC(CN)CCC1=O: C=CC1CC(CN)CC=C1O, 37, 39
C=CC1CC(CN)CCC1=O: CC=C1CC(CN)CCC1=O, -16, -17
C=CC1CC(CN)CCC1=O: CC=C1CC(CN)CC=C1O, 15, 15
C=CC1CC(CO)CCC1=O: C=CC1CC(CO)CC=C1O, 39, 41
C=CC1CC(CO)CCC1=O: CC=C1CC(CO)CC=C1O, 16, 15
C=CC1CC(CO)CCC1=O: C=CC1=C(O)CCC(CO)C1, 19, 20
C=CC1CC(CO)CCC1=O: CC=C1CC(CO)CCC1=O, -15, -16
C=CC1CC(Cc2ccccc2)CCC1=O: C=CC1=C(O)CCC(Cc2ccccc2)C1, 18, 19
C=CC1CC(Cc2ccccc2)CCC1=O: CC=C1CC(Cc2ccccc2)CC=C1O, 16, 15
C=CC1CC(Cc2ccccc2)CCC1=O: C=CC1CC(Cc2ccccc2)CC=C1O, 38, 39
C=CC1CC(Cc2ccccc2)CCC1=O: CC=C1CC(Cc2ccccc2)CCC1=O, -16, -17
C=CC1CC(N)CCC1=O: CC=C1CC(N)CCC1=O, -15, -17
C=CC1CC(N)CCC1=O: C=CC1=C(O)CCC(N)C1, 19, 19
C=CC1CC(N)CCC1=O: CC=C1CC(N)CC=C1O, 17, 15
C=CC1CC(N)CCC1=O: C=CC1CC(N)CC=C1O, 39, 39
C=CC1CC(OC)CCC1=O: CC=C1CC(OC)CC=C1O, 16, 13
C=CC1CC(OC)CCC1=O: C=CC1CC(OC)CC=C1O, 39, 39
C=CC1CC(OC)CCC1=O: CC=C1CC(OC)CCC1=O, -14, -17
C=CC1CC(OC)CCC1=O: C=CC1=C(O)CCC(OC)C1, 19, 19
C=CC1CC(c2ccccc2)CCC1=O: CC=C1CC(c2ccccc2)CCC1=O, -15, -17
C=CC1CC(c2ccccc2)CCC1=O: CC=C1CC(c2ccccc2)CC=C1O, 15, 14
C=CC1CC(c2ccccc2)CCC1=O: C=CC1=C(O)CCC(c2ccccc2)C1, 18, 19
C=CC1CC(c2ccccc2)CCC1=O: C=CC1CC(c2ccccc2)CC=C1O, 38, 38
C=CC1CCC(=O)C(Br)C1: C=CC1CCC(O)=C(Br)C1, 25, 25
C=CC1CCC(=O)C(Br)C1: C=CC1CC=C(O)C(Br)C1, 34, 33